Effects of one substituent, calculated (isolated molecules, 298.15 K, from a machine-learned potential, ±0.5 kcal/mol)

Bond dissociation enthalpy:

substituent: molecule | product | bond dissociation enthalpy (kcal/mol)
isopropenyl: C=C(C)C1CCO1 | C=C(C)[C]1CCO1 + [H] | 81.2
benzyl: c1ccc(CC2CCO2)cc1 | c1ccc(C[C]2CCO2)cc1 + [H] | 94.5
propargyl: C#CCC1CCO1 | C#CC[C]1CCO1 + [H] | 95.3
bromo: BrC1CCO1 | Br[C]1CCO1 + [H] | 95.8
fluoro: FC1CCO1 | F[C]1CCO1 + [H] | 99.0

chloro: ClC1CN(Cl)CCO1 | Cl[C]1CN(Cl)CCO1 + [H] | 96.7
aminomethyl: NCN1CCOC(Cl)C1 | NCN1CCO[C](Cl)C1 + [H] | 96.7
nitro: O=[N+]([O-])N1CCOC(Cl)C1 | O=[N+]([O-])N1CCO[C](Cl)C1 + [H] | 97.2
carboxy: O=C(O)N1CCOC(Cl)C1 | O=C(O)N1CCO[C](Cl)C1 + [H] | 97.5
methylsulfonyl: CS(=O)(=O)N1CCOC(Cl)C1 | CS(=O)(=O)N1CCO[C](Cl)C1 + [H] | 98.8

Hydration of the carbonyl group with O:

substituent: molecule | product | reaction enthalpy (kcal/mol)
fluoromethyl: NCCC(=O)CF | NCCC(O)(O)CF | -10.6
hydroxymethyl: NCCC(=O)CO | NCCC(O)(O)CO | -8.7
chloromethyl: NCCC(=O)CCl | NCCC(O)(O)CCl | -7.9
vinyl: C=CC(=O)CCN | C=CC(O)(O)CCN | -6.2
phenyl: NCCC(=O)c1ccccc1 | NCCC(O)(O)c1ccccc1 | -6.0